Relaxed molecules: computed positions (Å); atoms in no particular order

atom x y z
C1 0.60 1.62 2.58
O2 -0.37 2.05 1.61
C3 -0.11 -1.53 -0.53
H4 1.56 1.33 2.16
H5 0.09 0.57 -2.28
C6 -0.27 -0.32 0.27
C7 0.06 -1.55 -1.86
C8 0.12 -0.38 -2.79
H9 -0.71 -0.42 -3.50
H10 -0.15 -2.45 0.02
H11 1.04 -0.42 -3.38
N12 -0.43 -0.41 1.53
H13 -1.39 0.78 2.96
H14 -0.26 0.65 -0.22
C15 -0.56 0.80 2.26
H16 0.63 2.20 3.49
H17 0.15 -2.52 -2.33

SMILES: C/C=C\C=N\[C@H]1CO1

---

atom x y z
H1 -5.29 -0.15 0.09
C2 1.28 -0.85 -0.48
H3 0.12 0.71 0.53
H4 -2.14 0.57 1.24
H5 -2.45 -1.01 1.92
H6 4.70 1.25 -1.10
H7 1.21 -1.88 -0.81
H8 -1.08 -2.04 -0.05
C9 0.10 -0.31 0.16
O10 -4.54 0.02 0.67
C11 -3.49 -0.65 0.14
C12 2.44 -0.20 -0.69
H13 3.24 -0.73 -1.19
C14 -1.03 -1.02 0.32
H15 1.95 1.76 0.19
C16 -2.25 -0.49 0.99
C17 2.71 1.18 -0.32
Cl18 4.23 3.39 -0.17
C19 3.88 1.76 -0.59
O20 -3.58 -1.30 -0.86

SMILES: O=C(O)C/C=C/C=C\C=C\Cl